Electron affinities of radicals, computed (gas phase, 298.15 K, ±0.019 eV)

radical: anion | electron affinity (eV)
N#C[CH]OCCc1ccccc1: N#C[CH-]OCCc1ccccc1 | 1.341
N#C[CH]OCF: N#C[CH-]OCF | 1.633
N#C[CH]OCN: N#C[CH-]OCN | 1.344
N#C[CH]OC[N+](=O)[O-]: N#C[CH-]OC[N+](=O)[O-] | 1.990